Bond lengths and angles, computed (isolated molecules, atoms numbered as in the SMILES, hydrogens last)

**O=C(C[N+](=O)[O-])Nc1cccc(Cl)c1**

bond: length (Å)
O1=C2: 1.213
C2-C3: 1.533
C3-N4: 1.491
N4=O5: 1.229
N4-O6: 1.214
C2-N7: 1.353
N7-C8: 1.407
C8:C9: 1.396
C9:C10: 1.385
C10:C11: 1.390
C11:C12: 1.386
C12-Cl13: 1.730
C12:C14: 1.390
C14:C8: 1.393

angle: value (degrees)
O1-C2-C3: 117.7
O1-C2-N7: 126.5
C3-C2-N7: 115.7
C2-C3-N4: 114.8
C3-N4-O5: 117.1
C3-N4-O6: 117.8
O5-N4-O6: 125.1
C2-N7-C8: 127.9
N7-C8-C9: 116.6
N7-C8-C14: 123.0
C9-C8-C14: 120.4
C8-C9-C10: 120.0
C9-C10-C11: 120.6
C10-C11-C12: 118.4

**O=C(C[N+](=O)[O-])Nc1cccc(O)c1**

bond: length (Å)
O1=C2: 1.215
C2-C3: 1.533
C3-N4: 1.491
N4=O5: 1.215
N4-O6: 1.229
C2-N7: 1.350
N7-C8: 1.409
C8:C9: 1.394
C9:C10: 1.387
C10:C11: 1.388
C11:C12: 1.389
C12-O13: 1.361
C12:C14: 1.392
C14:C8: 1.393

angle: value (degrees)
O1-C2-C3: 117.4
O1-C2-N7: 126.7
C3-C2-N7: 115.9
C2-C3-N4: 115.1
C3-N4-O5: 117.8
C3-N4-O6: 117.2
O5-N4-O6: 125.0
C2-N7-C8: 128.0
N7-C8-C9: 116.7
N7-C8-C14: 122.7
C9-C8-C14: 120.5
C8-C9-C10: 119.4
C9-C10-C11: 121.0
C10-C11-C12: 118.8

**O=C(C[N+](=O)[O-])Nc1cccc(S)c1**

bond: length (Å)
O1=C2: 1.214
C2-C3: 1.533
C3-N4: 1.491
N4=O5: 1.215
N4-O6: 1.229
C2-N7: 1.351
N7-C8: 1.409
C8:C9: 1.396
C9:C10: 1.386
C10:C11: 1.389
C11:C12: 1.393
C12-S13: 1.762
C12:C14: 1.395
C14:C8: 1.392

angle: value (degrees)
O1-C2-C3: 117.5
O1-C2-N7: 126.7
C3-C2-N7: 115.8
C2-C3-N4: 115.2
C3-N4-O5: 117.8
C3-N4-O6: 117.2
O5-N4-O6: 125.0
C2-N7-C8: 128.1
N7-C8-C9: 116.5
N7-C8-C14: 122.9
C9-C8-C14: 120.5
C8-C9-C10: 119.6
C9-C10-C11: 120.7
C10-C11-C12: 119.4

**O=C(C[N+](=O)[O-])Nc1cccc([N+](=O)[O-])c1**

bond: length (Å)
O1=C2: 1.213
C2-C3: 1.532
C3-N4: 1.492
N4=O5: 1.229
N4-O6: 1.214
C2-N7: 1.354
N7-C8: 1.406
C8:C9: 1.396
C9:C10: 1.391
C10:C11: 1.388
C11:C12: 1.385
C12-N13: 1.470
N13=O14: 1.222
N13-O15: 1.221
C12:C16: 1.382
C16:C8: 1.394

angle: value (degrees)
O1-C2-C3: 117.7
O1-C2-N7: 126.4
C3-C2-N7: 115.8
C2-C3-N4: 115.2
C3-N4-O5: 117.2
C3-N4-O6: 117.7
O5-N4-O6: 125.1
C2-N7-C8: 127.7
N7-C8-C9: 123.6
N7-C8-C16: 116.4
C9-C8-C16: 120.0
C8-C9-C10: 119.4
C9-C10-C11: 121.5
C10-C11-C12: 117.5

**O=C(O)CC(=O)Nc1cccc(C2CC2)c1**

bond: length (Å)
O1=C2: 1.208
C2-O3: 1.340
C2-C4: 1.503
C4-C5: 1.528
C5=O6: 1.216
C5-N7: 1.354
N7-C8: 1.407
C8:C9: 1.393
C9:C10: 1.392
C10:C11: 1.386
C11:C12: 1.398
C12-C13: 1.483
C13-C14: 1.508
C14-C15: 1.497
C12:C16: 1.390
C16:C8: 1.398
C15-C13: 1.508

angle: value (degrees)
O1-C2-O3: 122.1
O1-C2-C4: 126.5
O3-C2-C4: 111.3
C2-C4-C5: 119.0
C4-C5-O6: 118.4
C4-C5-N7: 115.8
O6-C5-N7: 125.8
C5-N7-C8: 128.1
N7-C8-C9: 123.7
N7-C8-C16: 116.3
C9-C8-C16: 120.0
C8-C9-C10: 118.4
C9-C10-C11: 121.7
C10-C11-C12: 120.1

**O=C(O)CC(=O)Nc1cccc(CO)c1**

bond: length (Å)
O1=C2: 1.208
C2-O3: 1.340
C2-C4: 1.503
C4-C5: 1.527
C5=O6: 1.217
C5-N7: 1.354
N7-C8: 1.407
C8:C9: 1.396
C9:C10: 1.387
C10:C11: 1.390
C11:C12: 1.392
C12-C13: 1.508
C13-O14: 1.418
C12:C15: 1.393
C15:C8: 1.395

angle: value (degrees)
O1-C2-O3: 122.1
O1-C2-C4: 126.8
O3-C2-C4: 111.0
C2-C4-C5: 119.7
C4-C5-O6: 118.2
C4-C5-N7: 116.0
O6-C5-N7: 125.7
C5-N7-C8: 128.0
N7-C8-C9: 116.6
N7-C8-C15: 123.5
C9-C8-C15: 119.8
C8-C9-C10: 120.0
C9-C10-C11: 120.4
C10-C11-C12: 119.6